## Computed electron affinities of radicals (gas phase, 298.15 K, ±0.6 kcal/mol)

radical: anion, electron affinity (kcal/mol)
Cc1ccc(N[NH])cc1: Cc1ccc(N[NH-])cc1, 11.8
Cc1ccc([N]N)cc1: Cc1ccc([N-]N)cc1, 24.7
OC1CCCCCC[N]1: OC1CCCCCC[N-]1, 26.9
[O]C1CCCCCCN1: [O-]C1CCCCCCN1, 47.8
[CH2]C(=O)NCNC(=O)NCc1ccccc1: [CH2-]C(=O)NCNC(=O)NCc1ccccc1, 47.9
CC(=O)NCNC(=O)[N]Cc1ccccc1: CC(=O)NCNC(=O)[N-]Cc1ccccc1, 68.8
[C]#CC1CCC(OC)C(OC)C1: [C-]#CC1CCC(OC)C(OC)C1, 71.0
CC(=O)NC[N]C(=O)NCc1ccccc1: CC(=O)NC[N-]C(=O)NCc1ccccc1, 71.1
CC(=O)[N]CNC(=O)NCc1ccccc1: CC(=O)[N-]CNC(=O)NCc1ccccc1, 75.4
CN(C)C[N]S(=O)(=O)c1cccc(C(C)(C)C)c1: CN(C)C[N-]S(=O)(=O)c1cccc(C(C)(C)C)c1, 75.6